# Calculated electron affinities of radicals (gas phase, 298.15 K, ±0.5 kcal/mol)

| radical | anion | electron affinity (kcal/mol) |
| --- | --- | --- |
| C#CC1CC[C](C(=O)OC)C1 | C#CC1CC[C-](C(=O)OC)C1 | 35.5 |
| C#CC1CC[C](C(C)=O)C1 | C#CC1CC[C-](C(C)=O)C1 | 37.0 |
| C#CC1CCC(C([CH2])=O)C1 | C#CC1CCC(C([CH2-])=O)C1 | 48.2 |
| [O]C1CCC(CO)CC1 | [O-]C1CCC(CO)CC1 | 49.0 |
| [O]CC1CCC(C(F)(F)F)CC1 | [O-]CC1CCC(C(F)(F)F)CC1 | 49.5 |
| [S]C1CCC(Cc2ccccc2)CC1 | [S-]C1CCC(Cc2ccccc2)CC1 | 50.2 |
| [O]CC1CCC(O)CC1 | [O-]CC1CCC(O)CC1 | 52.0 |
| [C]#CC1CCC(C(C)(C)C)C1 | [C-]#CC1CCC(C(C)(C)C)C1 | 68.4 |
| [C]#CC1CCC(C(=O)OC)C1 | [C-]#CC1CCC(C(=O)OC)C1 | 70.5 |
| [C]#CC1CCC(C(C)=O)C1 | [C-]#CC1CCC(C(C)=O)C1 | 74.1 |
| [C]#CC1CCC(C(F)(F)F)C1 | [C-]#CC1CCC(C(F)(F)F)C1 | 74.1 |